Calculated electron affinities of radicals (isolated molecules, 298.15 K, machine-learned potential, ±2 kJ/mol)

| radical | anion | electron affinity (kJ/mol) |
| --- | --- | --- |
| C[N+](C)([O-])C[CH]C(=O)O | C[N+](C)([O-])C[CH-]C(=O)O | 206.9 |
| O=S(=O)([CH]CO)NCF | O=S(=O)([CH-]CO)NCF | 234.4 |
| C[N+](C)([O-])CCC([O])=O | C[N+](C)([O-])CCC(=O)[O-] | 362.0 |
| O=S(=O)(CCO)[N]CF | O=S(=O)(CCO)[N-]CF | 367.6 |